**Conformers, calculated (isolated molecules, atoms numbered as in the SMILES, hydrogens last, ±0.4 kJ/mol)**

C=C/C=C(\O)C(=O)C(C)=O

conformer	shape	ΔE (kJ/mol)
1	C1-C2-C3-C4 179°; C3-C4-O5-H15 178°; C3-C4-C6-O7 -176°; C4-C6-C8-C9 -150°; hydrogen bond O5-H···O7 2.01 Å	0.0
2	C1-C2-C3-C4 -180°; C3-C4-O5-H15 180°; C3-C4-C6-O7 0°; C4-C6-C8-C9 -179°; hydrogen bond O5-H···O10 1.77 Å	8.1
3	C1-C2-C3-C4 0°; C3-C4-O5-H15 -178°; C3-C4-C6-O7 176°; C4-C6-C8-C9 146°; hydrogen bond O5-H···O7 1.98 Å	8.4
4	C1-C2-C3-C4 0°; C3-C4-O5-H15 179°; C3-C4-C6-O7 1°; C4-C6-C8-C9 -180°; hydrogen bond O5-H···O10 1.75 Å	16.5

CN[C@@H]1CCCCCNC1

conformer	shape	ΔE (kJ/mol)
1	C1-N2-C3-C4 -80°	0.0
2	C1-N2-C3-C4 -176°	5.6
3	C1-N2-C3-C4 -154°	6.1
4	C1-N2-C3-C4 -73°	8.9
5	C1-N2-C3-C4 -69°	10.7

COc1ccc(C[C@@H](OC(C)=O)N(C)C)cc1

conformer	shape	ΔE (kJ/mol)
1	C1-O2-C3-C4 180°; C5-C6-C7-C8 92°; C6-C7-C8-O9 169°; C7-C8-O9-C10 -83°; C8-O9-C10-C11 179°	0.0
2	C1-O2-C3-C4 -179°; C5-C6-C7-C8 -75°; C6-C7-C8-O9 172°; C7-C8-O9-C10 -84°; C8-O9-C10-C11 -178°	0.2
3	C1-O2-C3-C4 179°; C5-C6-C7-C8 -85°; C6-C7-C8-O9 169°; C7-C8-O9-C10 -83°; C8-O9-C10-C11 -178°	0.3
4	C1-O2-C3-C4 180°; C5-C6-C7-C8 71°; C6-C7-C8-O9 -62°; C7-C8-O9-C10 -84°; C8-O9-C10-C11 -179°	9.3
5	C1-O2-C3-C4 0°; C5-C6-C7-C8 77°; C6-C7-C8-O9 -61°; C7-C8-O9-C10 -82°; C8-O9-C10-C11 -177°	9.6

O/C(=C/CF)CC(F)(F)F

conformer	shape	ΔE (kJ/mol)
1	H11-O1-C2-C3 3°; C2-C3-C4-F5 -109°; O1-C2-C6-C7 88°; C2-C6-C7-F8 -176°	0.0
2	H11-O1-C2-C3 162°; C2-C3-C4-F5 -102°; O1-C2-C6-C7 71°; C2-C6-C7-F8 -60°	5.5
3	H11-O1-C2-C3 164°; C2-C3-C4-F5 100°; O1-C2-C6-C7 64°; C2-C6-C7-F8 57°	8.1
4	H11-O1-C2-C3 4°; C2-C3-C4-F5 124°; O1-C2-C6-C7 -172°; C2-C6-C7-F8 54°	20.7

O/C(=C\CF)CC(F)(F)F

conformer	shape	ΔE (kJ/mol)
1	H11-O1-C2-C3 4°; C2-C3-C4-F5 -8°; O1-C2-C6-C7 83°; C2-C6-C7-F8 64°	0.0
2	H11-O1-C2-C3 0°; C2-C3-C4-F5 -1°; O1-C2-C6-C7 -180°; C2-C6-C7-F8 -60°	1.6
3	H11-O1-C2-C3 165°; C2-C3-C4-F5 119°; O1-C2-C6-C7 65°; C2-C6-C7-F8 59°	5.3
4	H11-O1-C2-C3 -167°; C2-C3-C4-F5 125°; O1-C2-C6-C7 -179°; C2-C6-C7-F8 60°	17.7

C(=N/C1CCCC1)/[C@@H]1CCC[C@@H]2CC[C@@H]3NCS[C@H]3[C@@H]21

conformer	shape	ΔE (kJ/mol)
1	C1-N2-C3-C4 131°; N2-C1-C8-C9 -157°; C1 on C8 equatorial; C13 on C12 equatorial; C19 on C20 axial; C11 on C12 axial; N16 on C15 equatorial; S18 on C19 equatorial; C8 on C20 equatorial	0.0
2	C1-N2-C3-C4 129°; N2-C1-C8-C9 -156°; C1 on C8 equatorial; C13 on C12 equatorial; C19 on C20 axial; C11 on C12 axial; N16 on C15 equatorial; S18 on C19 equatorial; C8 on C20 equatorial	0.2
3	C1-N2-C3-C4 119°; N2-C1-C8-C9 -138°	14.8
4	C1-N2-C3-C4 85°; N2-C1-C8-C9 -125°	17.4
5	C1-N2-C3-C4 123°; N2-C1-C8-C9 -84°	20.8